## Geometry and vibrations (computed, gas phase, Å, at the energy minimum)

### CS(=O)(=O)c1ccc(CN)cc1OCc1nc[nH]n1, C11H14N4O3S

Harmonic vibrations (cm^-1): 23, 28, 32, 53, 56, 83, 138, 142, 157, 184, 206, 227, 258, 263, 282, 307, 343, 350, 384, 400, 444, 477, 516, 528, 545, 561, 582, 629, 680, 683, 699, 732, 742, 787, 810, 848, 876, 878, 885, 907, 966, 976, 983, 990, 991, 1000, 1035, 1067, 1096, 1099, 1109, 1156, 1162, 1173, 1185, 1204, 1268, 1286, 1295, 1313, 1334, 1351, 1369, 1372, 1374, 1388, 1398, 1455, 1463, 1470, 1484, 1498, 1500, 1512, 1524, 1561, 1624, 1649, 1667, 3056, 3060, 3073, 3105, 3137, 3165, 3182, 3185, 3200, 3212, 3272, 3484, 3568, 3673
Zero-point energy: 7.032 eV
Entropy at 298.15 K (vibrations below 60 cm^-1 counted as 60): 571.8 J/(mol K)
Rotational constants (GHz): 0.441, 0.293, 0.205

33
CS(=O)(=O)c1ccc(CN)cc1OCc1nc[nH]n1
C -2.183 0.481 2.659
S -3.029 -0.439 1.413
O -3.947 0.431 0.746
O -3.508 -1.651 2.016
C -1.739 -0.905 0.294
C -1.472 -2.256 0.129
C -0.474 -2.673 -0.746
C 0.267 -1.735 -1.453
C 1.415 -2.146 -2.342
N 2.739 -1.884 -1.774
C -0.005 -0.374 -1.292
C -1.004 0.051 -0.426
O -1.335 1.351 -0.221
C -0.452 2.348 -0.712
C 0.849 2.338 0.019
N 0.929 2.454 1.374
C 2.226 2.404 1.594
N 2.885 2.267 0.432
N 2.013 2.217 -0.598
H -1.490 -0.183 3.167
H -2.957 0.823 3.343
H -1.668 1.321 2.202
H -2.057 -2.965 0.697
H -0.270 -3.728 -0.870
H 1.352 -1.616 -3.293
H 1.344 -3.210 -2.562
H 2.827 -0.896 -1.568
H 2.822 -2.365 -0.886
H 0.585 0.344 -1.843
H -0.973 3.283 -0.528
H -0.281 2.245 -1.783
H 2.718 2.464 2.549
H 3.872 2.207 0.261

### CS(=O)(=O)c1ccc(Cl)c2snc(F)c12, C8H5ClFNO2S2

Harmonic vibrations (cm^-1): 59, 70, 112, 143, 165, 178, 200, 215, 232, 284, 307, 316, 355, 374, 446, 488, 498, 505, 535, 576, 590, 602, 658, 660, 762, 782, 800, 859, 866, 919, 977, 982, 985, 1118, 1128, 1178, 1191, 1227, 1345, 1354, 1364, 1387, 1393, 1459, 1467, 1493, 1549, 1602, 1620, 3065, 3166, 3192, 3210, 3222
Zero-point energy: 3.362 eV
Entropy at 298.15 K (vibrations below 60 cm^-1 counted as 60): 480.0 J/(mol K)
Rotational constants (GHz): 0.755, 0.340, 0.247

20
CS(=O)(=O)c1ccc(Cl)c2snc(F)c12
C 1.378 2.164 -1.056
S -0.300 1.638 -1.201
O -0.565 1.435 -2.595
O -1.129 2.506 -0.426
C -0.326 0.029 -0.442
C -0.608 -1.041 -1.266
C -0.743 -2.344 -0.756
C -0.591 -2.572 0.592
Cl -0.751 -4.146 1.266
C -0.296 -1.499 1.440
S -0.049 -1.512 3.142
N 0.241 0.118 3.232
C 0.154 0.652 2.063
F 0.384 1.946 1.931
C -0.158 -0.195 0.943
H 1.642 2.262 -0.008
H 2.012 1.449 -1.572
H 1.417 3.133 -1.549
H -0.743 -0.858 -2.321
H -0.970 -3.167 -1.417

### CS(=O)(=O)c1ccc(/N=N/[C@H]2C[C@H](B(O)O)[C@@H]3C[C@H]3N2)nc1, C12H17BN4O4S

Harmonic vibrations (cm^-1): 11, 22, 31, 42, 43, 62, 90, 103, 122, 140, 179, 194, 216, 220, 240, 311, 318, 329, 358, 377, 390, 404, 418, 426, 433, 448, 498, 499, 517, 532, 564, 572, 589, 619, 638, 653, 679, 704, 733, 767, 775, 797, 829, 859, 870, 890, 896, 906, 924, 966, 975, 978, 994, 1004, 1021, 1035, 1036, 1052, 1062, 1073, 1082, 1094, 1129, 1137, 1142, 1180, 1193, 1206, 1216, 1237, 1252, 1284, 1292, 1298, 1313, 1318, 1351, 1353, 1365, 1383, 1383, 1397, 1426, 1441, 1458, 1460, 1460, 1462, 1488, 1495, 1510, 1578, 1613, 1626, 3004, 3049, 3055, 3059, 3067, 3100, 3130, 3152, 3166, 3175, 3193, 3204, 3228, 3229, 3554, 3848, 3861
Zero-point energy: 8.315 eV
Entropy at 298.15 K (vibrations below 60 cm^-1 counted as 60): 626.7 J/(mol K)
Rotational constants (GHz): 0.673, 0.086, 0.084

39
CS(=O)(=O)c1ccc(/N=N/[C@H]2C[C@H](B(O)O)[C@@H]3C[C@H]3N2)nc1
C -0.390 -3.795 5.190
S 0.032 -2.123 5.574
O 1.450 -2.063 5.769
O -0.872 -1.665 6.585
C -0.338 -1.260 4.081
C 0.655 -1.052 3.129
C 0.311 -0.385 1.968
C -1.011 0.041 1.825
N -1.460 0.751 0.660
N -0.807 0.462 -0.357
C -1.258 1.226 -1.538
C -0.127 2.230 -1.912
C 1.169 1.610 -2.543
B 1.793 2.467 -3.711
O 2.642 1.917 -4.631
O 1.499 3.791 -3.819
C 0.716 0.220 -2.951
C 0.395 -0.623 -4.174
C -0.618 0.331 -3.601
N -1.620 0.245 -2.582
N -1.957 -0.119 2.744
C -1.620 -0.772 3.857
H 0.223 -4.135 4.360
H -1.448 -3.847 4.949
H -0.173 -4.370 6.087
H 1.663 -1.395 3.315
H 1.026 -0.188 1.185
H -2.142 1.794 -1.244
H 0.108 2.802 -1.013
H -0.566 2.941 -2.614
H 1.944 1.529 -1.771
H 2.754 0.974 -4.493
H 1.961 4.200 -4.554
H 0.627 -0.423 -2.085
H 0.729 -0.360 -5.169
H 0.349 -1.682 -3.971
H -0.690 1.211 -4.240
H -2.559 0.410 -2.913
H -2.390 -0.894 4.608

### CS(=O)(=O)c1ccc(/N=N/[C@H]2C[C@@H](B(O)O)[C@@H]3C[C@H]3N2)nc1, C12H17BN4O4S

Harmonic vibrations (cm^-1): 18, 29, 35, 44, 64, 84, 102, 115, 130, 143, 189, 204, 220, 228, 235, 298, 311, 328, 340, 362, 386, 401, 413, 425, 443, 462, 499, 509, 531, 534, 552, 566, 598, 643, 658, 683, 703, 743, 760, 774, 788, 798, 833, 856, 871, 892, 898, 902, 925, 968, 976, 978, 989, 1004, 1007, 1027, 1039, 1048, 1058, 1071, 1078, 1091, 1125, 1130, 1137, 1184, 1192, 1204, 1227, 1230, 1236, 1256, 1290, 1293, 1315, 1321, 1336, 1354, 1366, 1381, 1385, 1403, 1432, 1448, 1458, 1460, 1462, 1462, 1485, 1492, 1513, 1581, 1620, 1631, 3018, 3042, 3057, 3059, 3064, 3089, 3137, 3147, 3165, 3176, 3190, 3209, 3223, 3233, 3551, 3721, 3908
Zero-point energy: 8.323 eV
Entropy at 298.15 K (vibrations below 60 cm^-1 counted as 60): 618.6 J/(mol K)
Rotational constants (GHz): 0.542, 0.117, 0.105

39
CS(=O)(=O)c1ccc(/N=N/[C@H]2C[C@@H](B(O)O)[C@@H]3C[C@H]3N2)nc1
C -4.323 -1.497 3.861
S -4.752 -1.324 2.157
O -4.680 -2.620 1.553
O -5.945 -0.536 2.078
C -3.434 -0.350 1.500
C -3.598 1.019 1.324
C -2.531 1.741 0.813
C -1.372 1.046 0.489
N -0.265 1.808 -0.013
N 0.462 1.132 -0.758
C 1.678 1.845 -1.181
C 2.847 1.139 -0.422
C 3.209 -0.324 -0.899
B 2.723 -1.488 0.073
O 3.590 -2.459 0.501
O 1.458 -1.628 0.531
C 2.539 -0.382 -2.262
C 2.835 -0.428 -3.744
C 2.780 0.885 -3.001
N 1.739 1.808 -2.653
N -1.203 -0.263 0.660
C -2.226 -0.953 1.157
H -4.283 -0.514 4.321
H -5.115 -2.096 4.305
H -3.369 -2.012 3.937
H -4.540 1.485 1.576
H -2.577 2.808 0.657
H 1.607 2.878 -0.835
H 3.722 1.779 -0.546
H 2.592 1.167 0.639
H 4.297 -0.363 -1.012
H 4.475 -2.332 0.162
H 0.791 -0.989 0.248
H 1.471 -0.518 -2.145
H 2.008 -0.768 -4.348
H 3.816 -0.672 -4.127
H 3.791 1.261 -2.850
H 1.867 2.737 -3.026
H -2.085 -2.019 1.281

### CS(=O)(=O)c1ccc(/N=N/[C@H]2C[C@@H](B(O)O)[C@@H]3C[C@@H]3N2)nc1, C12H17BN4O4S

Harmonic vibrations (cm^-1): 16, 24, 33, 45, 54, 78, 98, 111, 122, 156, 169, 199, 218, 225, 254, 289, 313, 332, 360, 374, 382, 410, 420, 422, 430, 448, 466, 498, 501, 525, 545, 567, 587, 594, 632, 648, 667, 707, 730, 765, 780, 796, 819, 845, 854, 865, 884, 922, 957, 968, 973, 976, 978, 998, 1009, 1013, 1028, 1035, 1045, 1051, 1092, 1120, 1129, 1133, 1143, 1146, 1191, 1193, 1205, 1232, 1242, 1259, 1283, 1288, 1318, 1350, 1351, 1354, 1356, 1383, 1386, 1394, 1397, 1419, 1438, 1460, 1462, 1481, 1495, 1499, 1516, 1575, 1612, 1625, 2997, 3058, 3059, 3073, 3113, 3137, 3163, 3166, 3176, 3177, 3194, 3200, 3221, 3232, 3580, 3865, 3872
Zero-point energy: 8.308 eV
Entropy at 298.15 K (vibrations below 60 cm^-1 counted as 60): 622.2 J/(mol K)
Rotational constants (GHz): 0.651, 0.116, 0.112

39
CS(=O)(=O)c1ccc(/N=N/[C@H]2C[C@@H](B(O)O)[C@@H]3C[C@@H]3N2)nc1
C 3.639 -4.059 2.890
S 2.178 -3.320 3.551
O 2.579 -2.243 4.406
O 1.334 -4.371 4.035
C 1.397 -2.610 2.138
C 1.669 -1.294 1.774
C 1.018 -0.776 0.670
C 0.132 -1.611 -0.017
N -0.582 -1.169 -1.183
N -0.706 0.068 -1.214
C -1.410 0.552 -2.420
C -2.567 1.415 -1.941
C -2.056 2.519 -1.003
B -1.724 1.943 0.434
O -0.642 2.431 1.119
O -2.613 1.051 0.973
C -0.879 3.261 -1.603
C -0.912 3.824 -3.002
C -0.080 2.608 -2.694
N -0.512 1.333 -3.229
N -0.124 -2.872 0.314
C 0.493 -3.357 1.392
H 4.258 -3.287 2.442
H 4.150 -4.515 3.736
H 3.357 -4.815 2.163
H 2.358 -0.702 2.361
H 1.162 0.241 0.340
H -1.748 -0.311 -2.995
H -3.295 0.793 -1.423
H -3.050 1.832 -2.826
H -2.879 3.230 -0.853
H -0.547 2.089 2.009
H -2.409 0.748 1.858
H -0.298 3.829 -0.891
H -0.417 4.766 -3.184
H -1.793 3.639 -3.601
H 0.993 2.732 -2.664
H 0.272 0.782 -3.544
H 0.254 -4.372 1.681

### CS(=O)(=O)c1ccc(/N=N/c2cccc3c2CCC3)c(/C=N/O)c1, C17H17N3O3S

Harmonic vibrations (cm^-1): 7, 23, 30, 46, 68, 77, 92, 106, 124, 141, 158, 167, 182, 216, 228, 242, 256, 290, 301, 312, 327, 348, 376, 399, 420, 427, 472, 484, 498, 509, 528, 544, 557, 581, 607, 613, 624, 648, 682, 717, 753, 760, 785, 802, 833, 864, 867, 886, 903, 927, 936, 936, 946, 974, 976, 982, 992, 1000, 1004, 1024, 1035, 1061, 1086, 1101, 1132, 1153, 1174, 1179, 1188, 1202, 1209, 1218, 1243, 1261, 1273, 1284, 1288, 1305, 1322, 1338, 1347, 1351, 1361, 1381, 1425, 1450, 1460, 1463, 1472, 1480, 1489, 1497, 1505, 1508, 1522, 1612, 1624, 1641, 1648, 1672, 3030, 3032, 3055, 3058, 3097, 3106, 3119, 3165, 3175, 3178, 3181, 3196, 3206, 3209, 3213, 3227, 3837
Zero-point energy: 8.656 eV
Entropy at 298.15 K (vibrations below 60 cm^-1 counted as 60): 645.4 J/(mol K)
Rotational constants (GHz): 0.446, 0.099, 0.083

41
CS(=O)(=O)c1ccc(/N=N/c2cccc3c2CCC3)c(/C=N/O)c1
C -2.829 4.647 3.025
S -3.409 3.024 3.418
O -4.790 2.951 3.045
O -2.992 2.726 4.755
C -2.495 1.992 2.311
C -3.063 1.637 1.084
C -2.344 0.836 0.220
C -1.063 0.395 0.574
N -0.264 -0.428 -0.270
N -0.833 -0.759 -1.338
C -0.061 -1.569 -2.200
C -0.797 -2.175 -3.224
C -0.182 -3.018 -4.138
C 1.189 -3.253 -4.053
C 1.926 -2.624 -3.057
C 1.321 -1.780 -2.125
C 2.356 -1.231 -1.176
C 3.678 -1.498 -1.914
C 3.405 -2.731 -2.788
C -0.496 0.753 1.805
C 0.845 0.287 2.172
N 1.393 0.736 3.236
O 2.655 0.169 3.408
C -1.236 1.557 2.680
H -1.760 4.696 3.214
H -3.366 5.322 3.688
H -3.059 4.866 1.986
H -4.059 1.976 0.840
H -2.751 0.534 -0.733
H -1.857 -1.971 -3.276
H -0.766 -3.484 -4.918
H 1.675 -3.907 -4.764
H 2.310 -1.774 -0.228
H 2.200 -0.180 -0.940
H 4.518 -1.633 -1.236
H 3.901 -0.647 -2.559
H 3.614 -3.653 -2.239
H 4.000 -2.750 -3.699
H 1.358 -0.425 1.537
H 2.955 0.567 4.228
H -0.828 1.817 3.646